Conformers (calculated, gas phase, atoms numbered as in the SMILES, hydrogens last, machine-learned potential, ±0.4 kJ/mol)

C[Si](C)(C)CS(C)(=O)=O:

{"conformer": "1", "shape": "C1-Si2-C5-S6 62°; Si2-C5-S6-C7 -180°", "relative_energy_kj_per_mol": 0.0}
{"conformer": "2", "shape": "C1-Si2-C5-S6 168°; Si2-C5-S6-C7 -84°", "relative_energy_kj_per_mol": 5.3}
{"conformer": "3", "shape": "C1-Si2-C5-S6 160°; Si2-C5-S6-C7 58°", "relative_energy_kj_per_mol": 9.5}

Cc1ccc(CS(C)(=O)=O)cc1:

{"conformer": "1", "shape": "C4-C5-C6-S7 109°; C5-C6-S7-C8 -53°", "relative_energy_kj_per_mol": 0.0}
{"conformer": "2", "shape": "C4-C5-C6-S7 110°; C5-C6-S7-C8 -54°", "relative_energy_kj_per_mol": 0.1}
{"conformer": "3", "shape": "C4-C5-C6-S7 -89°; C5-C6-S7-C8 180°", "relative_energy_kj_per_mol": 5.9}

CC#CC[S@@](C)=O:

{"conformer": "1", "shape": "C3-C4-S5-C6 67°", "relative_energy_kj_per_mol": 0.0}
{"conformer": "2", "shape": "C3-C4-S5-C6 -56°", "relative_energy_kj_per_mol": 4.8}
{"conformer": "3", "shape": "C3-C4-S5-C6 -56°", "relative_energy_kj_per_mol": 4.8}
{"conformer": "4", "shape": "C3-C4-S5-C6 179°", "relative_energy_kj_per_mol": 8.5}

15
CC#CC[S@@](C)=O conformer 1, 0.0 kJ/mol
C -0.10 1.06 2.84
C 0.18 0.23 1.67
C 0.43 -0.46 0.72
C 0.66 -1.28 -0.46
S -0.74 -1.19 -1.63
C -0.50 0.54 -2.07
O -0.32 -1.98 -2.81
H -0.73 0.53 3.55
H 0.83 1.32 3.35
H -0.60 1.98 2.55
H 1.55 -0.98 -1.02
H 0.74 -2.34 -0.21
H -0.60 1.15 -1.18
H 0.48 0.64 -2.52
H -1.28 0.78 -2.79

15
CC#CC[S@@](C)=O conformer 2, 4.8 kJ/mol
C 1.32 2.18 1.29
C 0.68 0.88 1.08
C 0.17 -0.20 0.91
C -0.42 -1.49 0.65
S -0.40 -1.96 -1.12
C -1.25 -0.51 -1.74
O 1.00 -1.86 -1.60
H 0.61 2.99 1.17
H 1.74 2.24 2.29
H 2.13 2.32 0.58
H 0.13 -2.29 1.14
H -1.46 -1.55 0.96
H -2.26 -0.48 -1.32
H -0.68 0.37 -1.47
H -1.31 -0.63 -2.82

15
CC#CC[S@@](C)=O conformer 3, 4.8 kJ/mol
C -1.16 -1.13 2.35
C -0.17 -0.75 1.34
C 0.66 -0.43 0.53
C 1.62 0.01 -0.46
S 1.05 1.44 -1.45
C -0.48 0.71 -2.03
O 0.67 2.52 -0.51
H -1.12 -2.20 2.55
H -0.98 -0.60 3.28
H -2.17 -0.89 2.01
H 2.54 0.36 0.01
H 1.87 -0.78 -1.18
H -1.09 0.45 -1.17
H -0.25 -0.17 -2.63
H -0.97 1.47 -2.64

15
CC#CC[S@@](C)=O conformer 4, 8.5 kJ/mol
C -2.18 2.41 1.35
C -1.10 1.58 0.82
C -0.21 0.89 0.39
C 0.83 0.03 -0.15
S 0.08 -1.48 -0.86
C 1.64 -2.18 -1.41
O -0.38 -2.31 0.27
H -3.14 1.90 1.23
H -2.23 3.36 0.82
H -2.02 2.61 2.40
H 1.51 -0.31 0.63
H 1.39 0.52 -0.95
H 2.08 -1.55 -2.18
H 1.42 -3.17 -1.81
H 2.31 -2.27 -0.55

C[S@@](=O)CC(C)(C)C:

{"conformer": "1", "shape": "C1-S2-C4-C5 174°; S2-C4-C5-C6 -61°", "relative_energy_kj_per_mol": 0.0}
{"conformer": "2", "shape": "C1-S2-C4-C5 102°; S2-C4-C5-C6 62°", "relative_energy_kj_per_mol": 5.9}
{"conformer": "3", "shape": "C1-S2-C4-C5 -91°; S2-C4-C5-C6 -69°", "relative_energy_kj_per_mol": 11.6}

C[S@@](=O)CC(F)(F)F:

{"conformer": "1", "shape": "C1-S2-C4-C5 78°; S2-C4-C5-F6 174°", "relative_energy_kj_per_mol": 0.0}
{"conformer": "2", "shape": "C1-S2-C4-C5 170°; S2-C4-C5-F6 60°", "relative_energy_kj_per_mol": 2.7}
{"conformer": "3", "shape": "C1-S2-C4-C5 -45°; S2-C4-C5-F6 77°", "relative_energy_kj_per_mol": 6.6}

13
C[S@@](=O)CC(F)(F)F conformer 1, 0.0 kJ/mol
C 0.84 1.41 0.80
S -0.87 1.00 0.41
O -1.37 2.08 -0.46
C -0.53 -0.37 -0.75
C -0.17 -1.69 -0.12
F -0.07 -2.64 -1.06
F -1.08 -2.09 0.77
F 1.01 -1.64 0.52
H 1.30 0.58 1.33
H 0.80 2.29 1.42
H 1.36 1.63 -0.13
H 0.24 -0.06 -1.45
H -1.47 -0.50 -1.28

13
C[S@@](=O)CC(F)(F)F conformer 2, 2.7 kJ/mol
C -1.61 -0.65 1.17
S -1.11 0.29 -0.28
O -1.30 1.72 0.05
C 0.66 -0.07 -0.06
C 1.49 0.36 -1.24
F 1.39 1.67 -1.48
F 2.78 0.08 -1.03
F 1.12 -0.28 -2.35
H -2.68 -0.48 1.27
H -1.41 -1.70 1.01
H -1.09 -0.26 2.04
H 0.79 -1.14 0.07
H 0.99 0.47 0.83

13
C[S@@](=O)CC(F)(F)F conformer 3, 6.6 kJ/mol
C -0.36 0.97 1.43
S -0.52 -0.80 1.17
O -1.92 -1.06 0.77
C 0.53 -0.99 -0.31
C 0.38 0.00 -1.44
F 0.99 1.16 -1.15
F 0.97 -0.48 -2.55
F -0.88 0.27 -1.73
H -0.82 1.50 0.60
H -0.90 1.17 2.35
H 0.69 1.23 1.54
H 0.27 -1.98 -0.68
H 1.57 -0.99 0.02

C[S@@](=O)CC(F)F:

{"conformer": "1", "shape": "C1-S2-C4-C5 -175°; S2-C4-C5-F6 -68°", "relative_energy_kj_per_mol": 0.0}
{"conformer": "2", "shape": "C1-S2-C4-C5 -69°; S2-C4-C5-F6 82°", "relative_energy_kj_per_mol": 0.3}
{"conformer": "3", "shape": "C1-S2-C4-C5 88°; S2-C4-C5-F6 176°", "relative_energy_kj_per_mol": 4.9}
{"conformer": "4", "shape": "C1-S2-C4-C5 58°; S2-C4-C5-F6 51°", "relative_energy_kj_per_mol": 9.2}
{"conformer": "5", "shape": "C1-S2-C4-C5 175°; S2-C4-C5-F6 75°", "relative_energy_kj_per_mol": 11.0}

13
C[S@@](=O)CC(F)F conformer 1, 0.0 kJ/mol
C 0.12 2.10 -0.15
S -0.72 0.69 0.59
O -1.99 0.50 -0.15
C 0.42 -0.55 -0.08
C -0.08 -1.93 0.26
F 0.02 -2.13 1.60
F 0.70 -2.85 -0.35
H -0.48 2.97 0.09
H 0.17 1.96 -1.22
H 1.11 2.20 0.29
H 1.41 -0.41 0.33
H 0.43 -0.43 -1.17
H -1.12 -2.10 -0.04

13
C[S@@](=O)CC(F)F conformer 2, 0.3 kJ/mol
C 0.43 -1.75 0.25
S -1.08 -0.93 -0.28
O -1.84 -0.59 0.94
C -0.36 0.64 -0.86
C 0.20 1.49 0.25
F 1.44 1.06 0.60
F 0.33 2.76 -0.19
H 0.12 -2.73 0.60
H 0.89 -1.19 1.06
H 1.10 -1.85 -0.59
H -1.20 1.17 -1.31
H 0.40 0.44 -1.62
H -0.43 1.49 1.14

13
C[S@@](=O)CC(F)F conformer 3, 4.9 kJ/mol
C 0.44 0.89 -1.54
S 1.33 0.12 -0.19
O 2.21 1.15 0.38
C -0.07 -0.01 0.96
C -0.86 -1.28 0.79
F -1.83 -1.35 1.75
F -1.50 -1.29 -0.41
H 1.16 1.04 -2.34
H 0.05 1.84 -1.20
H -0.36 0.23 -1.88
H 0.40 -0.02 1.94
H -0.72 0.86 0.88
H -0.26 -2.19 0.85

13
C[S@@](=O)CC(F)F conformer 4, 9.2 kJ/mol
C 0.25 0.67 1.57
S 0.90 -0.80 0.78
O 0.46 -1.95 1.60
C -0.23 -0.81 -0.65
C -0.20 0.43 -1.50
F 1.08 0.74 -1.84
F -0.88 0.20 -2.65
H 0.73 0.72 2.54
H -0.83 0.57 1.69
H 0.51 1.56 0.99
H 0.08 -1.66 -1.25
H -1.22 -0.98 -0.25
H -0.64 1.31 -1.03